Calculated conformers (isolated molecules, atoms numbered as in the SMILES, hydrogens last, from a machine-learned potential, ±0.1 kcal/mol)

**CC[C@H](C)[C@@H]1C[C@@H](OCO)c2ncnc(C)c21**

conformer	shape	energy above the lowest (kcal/mol)
1	C1-C2-C3-C4 -65°; C2-C3-C5-C6 55°; C6-C7-O8-C9 -164°; C7-O8-C9-O10 -89°; O8-C9-O10-H33 59°; hydrogen bond O10-H···N12 1.92 Å	0.00
2	C1-C2-C3-C4 -67°; C2-C3-C5-C6 -74°; C6-C7-O8-C9 -166°; C7-O8-C9-O10 -91°; O8-C9-O10-H33 59°; hydrogen bond O10-H···N12 1.92 Å	1.04
3	C1-C2-C3-C4 -161°; C2-C3-C5-C6 52°; C6-C7-O8-C9 -165°; C7-O8-C9-O10 -90°; O8-C9-O10-H33 60°; hydrogen bond O10-H···N12 1.92 Å	1.24
4	C1-C2-C3-C4 -67°; C2-C3-C5-C6 -176°; C6-C7-O8-C9 -164°; C7-O8-C9-O10 -90°; O8-C9-O10-H33 59°; hydrogen bond O10-H···N12 1.92 Å	1.33
5	C1-C2-C3-C4 70°; C2-C3-C5-C6 -63°; C6-C7-O8-C9 -148°; C7-O8-C9-O10 -48°; O8-C9-O10-H33 -38°; hydrogen bond O10-H···N12 2.01 Å	2.11

**CC[C@H](C)[C@H]1CCC[C@H](C(=O)O[C@@]2([N+](=O)[O-])NCCCO2)C1**

conformer	shape	energy above the lowest (kcal/mol)
1	C1-C2-C3-C4 -60°; C2-C3-C5-C6 176°; C8-C9-C10-O11 -102°; C9-C10-O12-C13 -173°; C10-O12-C13-N14 173°; C3 on C5 axial; C10 on C9 equatorial; O12 on C13 equatorial; N14 on C13 axial	0.00
2	C1-C2-C3-C4 -54°; C2-C3-C5-C6 -169°; C8-C9-C10-O11 -18°; C9-C10-O12-C13 176°; C10-O12-C13-N14 -62°	0.76
3	C1-C2-C3-C4 -69°; C2-C3-C5-C6 168°; C8-C9-C10-O11 -139°; C9-C10-O12-C13 173°; C10-O12-C13-N14 -66°; hydrogen bond N17-H···O11 2.13 Å	0.77
4	C1-C2-C3-C4 67°; C2-C3-C5-C6 -174°; C8-C9-C10-O11 -114°; C9-C10-O12-C13 171°; C10-O12-C13-N14 -66°; hydrogen bond N17-H···O11 2.11 Å	1.36
5	C1-C2-C3-C4 -54°; C2-C3-C5-C6 -167°; C8-C9-C10-O11 130°; C9-C10-O12-C13 -168°; C10-O12-C13-N14 -177°; hydrogen bond N17-H···O11 2.10 Å	1.84

**CC[C@H](C)[C@H]1CCC[C@@H](C(=O)O[C@@]2([N+](=O)[O-])NCCCO2)C1**

conformer	shape	energy above the lowest (kcal/mol)
1	C1-C2-C3-C4 -70°; C2-C3-C5-C6 -73°; C8-C9-C10-O11 12°; C9-C10-O12-C13 177°; C10-O12-C13-N14 -63°; C3 on C5 equatorial; C10 on C9 equatorial; O12 on C13 equatorial; N14 on C13 axial; hydrogen bond N17-H···O11 2.14 Å	0.00
2	C1-C2-C3-C4 -55°; C2-C3-C5-C6 -175°; C8-C9-C10-O11 16°; C9-C10-O12-C13 -177°; C10-O12-C13-N14 52°; C3 on C5 equatorial; C10 on C9 equatorial; O12 on C13 equatorial; N14 on C13 axial	2.10
3	C1-C2-C3-C4 -54°; C2-C3-C5-C6 -169°; C8-C9-C10-O11 -110°; C9-C10-O12-C13 -177°; C10-O12-C13-N14 175°; C3 on C5 equatorial; C10 on C9 equatorial; O12 on C13 equatorial; N14 on C13 axial	3.47
4	C1-C2-C3-C4 -135°; C2-C3-C5-C6 -179°; C8-C9-C10-O11 -129°; C9-C10-O12-C13 175°; C10-O12-C13-N14 54°; C3 on C5 equatorial; C10 on C9 equatorial; O12 on C13 equatorial; N14 on C13 axial	3.92
5	C1-C2-C3-C4 -66°; C2-C3-C5-C6 67°; C8-C9-C10-O11 108°; C9-C10-O12-C13 -176°; C10-O12-C13-N14 -178°; hydrogen bond N17-H···O11 2.14 Å	5.61

**CC[C@H](C)[C@@H]1CCC[C@H](C(=O)O[C@@]2([N+](=O)[O-])NCCCO2)C1**

conformer	shape	energy above the lowest (kcal/mol)
1	C1-C2-C3-C4 -56°; C2-C3-C5-C6 -54°; C8-C9-C10-O11 -22°; C9-C10-O12-C13 171°; C10-O12-C13-N14 -61°; hydrogen bond N17-H···O11 2.23 Å	0.00
2	C1-C2-C3-C4 -63°; C2-C3-C5-C6 -164°; C8-C9-C10-O11 -22°; C9-C10-O12-C13 172°; C10-O12-C13-N14 -60°; C3 on C5 equatorial; C10 on C9 equatorial; O12 on C13 axial; N14 on C13 equatorial; hydrogen bond N17-H···O11 2.22 Å	0.33
3	C1-C2-C3-C4 -70°; C2-C3-C5-C6 54°; C8-C9-C10-O11 -23°; C9-C10-O12-C13 171°; C10-O12-C13-N14 -60°; C3 on C5 equatorial; C10 on C9 equatorial; O12 on C13 axial; N14 on C13 equatorial; hydrogen bond N17-H···O11 2.21 Å	0.54
4	C1-C2-C3-C4 -66°; C2-C3-C5-C6 -166°; C8-C9-C10-O11 -106°; C9-C10-O12-C13 -179°; C10-O12-C13-N14 -62°; C3 on C5 equatorial; C10 on C9 equatorial; O12 on C13 axial; N14 on C13 equatorial; hydrogen bond N17-H···O11 2.24 Å	0.82
5	C1-C2-C3-C4 -58°; C2-C3-C5-C6 -59°; C8-C9-C10-O11 -23°; C9-C10-O12-C13 171°; C10-O12-C13-N14 -60°; C3 on C5 equatorial; C10 on C9 equatorial; O12 on C13 axial; N14 on C13 equatorial; hydrogen bond N17-H···O11 2.22 Å	1.02